Conformers (computed, isolated molecules, atoms numbered as in the SMILES, hydrogens last, from a machine-learned potential, ±0.004 eV):

CO[C@@H]1CO[C@@H]2SC[C@H](Sc3ccccc3)C[C@H]21

| conformer | shape | energy above the lowest (eV) |
| --- | --- | --- |
| 1 | C1-O2-C3-C4 -70°; C8-C9-S10-C11 167°; C9-S10-C11-C12 108°; O5 on C6 equatorial; S10 on C9 axial; C3 on C18 equatorial | 0.000 |
| 2 | C1-O2-C3-C4 -180°; C8-C9-S10-C11 53°; C9-S10-C11-C12 80°; O5 on C6 equatorial; S10 on C9 axial; C3 on C18 equatorial | 0.010 |
| 3 | C1-O2-C3-C4 -72°; C8-C9-S10-C11 53°; C9-S10-C11-C12 78°; O5 on C6 equatorial; S10 on C9 axial; C3 on C18 equatorial | 0.011 |
| 4 | C1-O2-C3-C4 75°; C8-C9-S10-C11 169°; C9-S10-C11-C12 -58°; O5 on C6 equatorial; S10 on C9 axial; C3 on C18 equatorial | 0.066 |
| 5 | C1-O2-C3-C4 -71°; C8-C9-S10-C11 65°; C9-S10-C11-C12 69° | 0.102 |

COC(=O)COC(=S)C[S@@](C)=O

| conformer | shape | energy above the lowest (eV) |
| --- | --- | --- |
| 1 | C1-O2-C3-O4 2°; O2-C3-C5-O6 13°; C3-C5-O6-C7 73°; C5-O6-C7-S8 1°; O6-C7-C9-S10 67° | 0.000 |
| 2 | C1-O2-C3-O4 0°; O2-C3-C5-O6 170°; C3-C5-O6-C7 -74°; C5-O6-C7-S8 -3°; O6-C7-C9-S10 70° | 0.010 |
| 3 | C1-O2-C3-O4 4°; O2-C3-C5-O6 17°; C3-C5-O6-C7 74°; C5-O6-C7-S8 -3°; O6-C7-C9-S10 -83° | 0.029 |
| 4 | C1-O2-C3-O4 0°; O2-C3-C5-O6 171°; C3-C5-O6-C7 -76°; C5-O6-C7-S8 -1°; O6-C7-C9-S10 98° | 0.034 |
| 5 | C1-O2-C3-O4 3°; O2-C3-C5-O6 17°; C3-C5-O6-C7 72°; C5-O6-C7-S8 0°; O6-C7-C9-S10 -107° | 0.043 |

C=C(CO/C=C\[N+](=O)[O-])C(N)=O

| conformer | shape | energy above the lowest (eV) |
| --- | --- | --- |
| 1 | C1-C2-C3-O4 124°; C2-C3-O4-C5 -72°; C3-O4-C5-C6 161°; C5-C6-N7-O8 -13°; C1-C2-C10-N11 -165°; hydrogen bond N11-H···O8 2.30 Å | 0.000 |
| 2 | C1-C2-C3-O4 -122°; C2-C3-O4-C5 179°; C3-O4-C5-C6 162°; C5-C6-N7-O8 -14°; C1-C2-C10-N11 162°; hydrogen bond N11-H···O8 2.27 Å | 0.041 |
| 3 | C1-C2-C3-O4 -3°; C2-C3-O4-C5 179°; C3-O4-C5-C6 180°; C5-C6-N7-O8 -179°; C1-C2-C10-N11 16° | 0.082 |
| 4 | C1-C2-C3-O4 8°; C2-C3-O4-C5 86°; C3-O4-C5-C6 -161°; C5-C6-N7-O8 -166°; C1-C2-C10-N11 24° | 0.087 |

C=C[C@@H](CC#N)C[C@@H](C=C)C(C)=O

| conformer | shape | energy above the lowest (eV) |
| --- | --- | --- |
| 1 | C1-C2-C3-C4 117°; C2-C3-C4-C5 -64°; C2-C3-C7-C8 56°; C3-C7-C8-C9 157°; C7-C8-C9-C10 102° | 0.000 |
| 2 | C1-C2-C3-C4 121°; C2-C3-C4-C5 -174°; C2-C3-C7-C8 71°; C3-C7-C8-C9 70°; C7-C8-C9-C10 17° | 0.002 |
| 3 | C1-C2-C3-C4 121°; C2-C3-C4-C5 70°; C2-C3-C7-C8 -175°; C3-C7-C8-C9 177°; C7-C8-C9-C10 102° | 0.008 |
| 4 | C1-C2-C3-C4 113°; C2-C3-C4-C5 -63°; C2-C3-C7-C8 60°; C3-C7-C8-C9 58°; C7-C8-C9-C10 90° | 0.021 |
| 5 | C1-C2-C3-C4 119°; C2-C3-C4-C5 64°; C2-C3-C7-C8 67°; C3-C7-C8-C9 72°; C7-C8-C9-C10 14° | 0.052 |

CC(=O)[C@@H](CO)Cc1cccs1

| conformer | shape | energy above the lowest (eV) |
| --- | --- | --- |
| 1 | C1-C2-C4-C5 134°; C2-C4-C5-O6 67°; C4-C5-O6-H19 -51°; C2-C4-C7-C8 57°; C4-C7-C8-C9 -100°; hydrogen bond O6-H···O3 2.01 Å | 0.000 |
| 2 | C1-C2-C4-C5 153°; C2-C4-C5-O6 68°; C4-C5-O6-H19 -61°; C2-C4-C7-C8 175°; C4-C7-C8-C9 93°; hydrogen bond O6-H···O3 2.08 Å | 0.015 |
| 3 | C1-C2-C4-C5 121°; C2-C4-C5-O6 -64°; C4-C5-O6-H19 167°; C2-C4-C7-C8 61°; C4-C7-C8-C9 -96° | 0.066 |
| 4 | C1-C2-C4-C5 49°; C2-C4-C5-O6 45°; C4-C5-O6-H19 63°; C2-C4-C7-C8 -79°; C4-C7-C8-C9 78° | 0.068 |

CCCC(C)(C)SC

| conformer | shape | energy above the lowest (eV) |
| --- | --- | --- |
| 1 | C1-C2-C3-C4 -179°; C2-C3-C4-C5 -60°; C3-C4-S7-C8 53° | 0.000 |
| 2 | C1-C2-C3-C4 179°; C2-C3-C4-C5 175°; C3-C4-S7-C8 176° | 0.026 |
| 3 | C1-C2-C3-C4 179°; C2-C3-C4-C5 64°; C3-C4-S7-C8 67° | 0.033 |
| 4 | C1-C2-C3-C4 -177°; C2-C3-C4-C5 -174°; C3-C4-S7-C8 90° | 0.059 |
| 5 | C1-C2-C3-C4 99°; C2-C3-C4-C5 -177°; C3-C4-S7-C8 -65° | 0.094 |